# Computed deprotonation enthalpies of NCCNS(=O)(=O)CC(=O)O (gas phase, 298.15 K, from a machine-learned potential, ±2 kJ/mol)

ion formed: atom, deprotonation enthalpy (kJ/mol)
NCCNS(=O)(=O)CC(=O)[O-]: O, 1350
NCC[N-]S(=O)(=O)CC(=O)O: N, 1371
NCCNS(=O)(=O)[CH-]C(=O)O: C, 1416